## Enthalpies of homolysis (computed, gas phase, 298.15 K, ±2 kJ/mol)

### CC(=O)OCC=NCS(C)(=O)=O

{"bond": "C-C", "radicals_formed": "methyl radical, [CH3] + CS(=O)(=O)CN=CCO[C]=O", "enthalpy_of_homolysis_kj_per_mol": 401.1}
{"bond": "C-O", "radicals_formed": "acetyl radical, C[C]=O + CS(=O)(=O)CN=CC[O]", "enthalpy_of_homolysis_kj_per_mol": 420.2}
{"bond": "C-O", "radicals_formed": "CC([O])=O + [CH2]C=NCS(C)(=O)=O", "enthalpy_of_homolysis_kj_per_mol": 317.9}
{"bond": "C-C", "radicals_formed": "[CH2]OC(C)=O + [CH]=NCS(C)(=O)=O", "enthalpy_of_homolysis_kj_per_mol": 381.6}
{"bond": "C-N", "radicals_formed": "CC(=O)OCC=[N] + [CH2]S(C)(=O)=O", "enthalpy_of_homolysis_kj_per_mol": 329.2}
{"bond": "C-S", "radicals_formed": "[CH2]N=CCOC(C)=O + C[S](=O)=O", "enthalpy_of_homolysis_kj_per_mol": 250.7}
{"bond": "C-S", "radicals_formed": "CC(=O)OCC=NC[S](=O)=O + methyl radical, [CH3]", "enthalpy_of_homolysis_kj_per_mol": 306.9}
{"bond": "C-H", "radicals_formed": "[CH2]C(=O)OCC=NCS(C)(=O)=O + hydrogen atom, [H]", "enthalpy_of_homolysis_kj_per_mol": 413.4}
{"bond": "C-H", "radicals_formed": "CC(=O)O[CH]C=NCS(C)(=O)=O + hydrogen atom, [H]", "enthalpy_of_homolysis_kj_per_mol": 358.4}
{"bond": "C-H", "radicals_formed": "CC(=O)OC[C]=NCS(C)(=O)=O + hydrogen atom, [H]", "enthalpy_of_homolysis_kj_per_mol": 411.9}
{"bond": "C-H", "radicals_formed": "CC(=O)OCC=N[CH]S(C)(=O)=O + hydrogen atom, [H]", "enthalpy_of_homolysis_kj_per_mol": 380.9}
{"bond": "C-H", "radicals_formed": "[CH2]S(=O)(=O)CN=CCOC(C)=O + hydrogen atom, [H]", "enthalpy_of_homolysis_kj_per_mol": 441.3}

### CC(=O)OCC=NC[N+](=O)[O-]

{"bond": "C-C", "radicals_formed": "methyl radical, [CH3] + O=[C]OCC=NC[N+](=O)[O-]", "enthalpy_of_homolysis_kj_per_mol": 403.0}
{"bond": "C-O", "radicals_formed": "acetyl radical, C[C]=O + [O]CC=NC[N+](=O)[O-]", "enthalpy_of_homolysis_kj_per_mol": 418.9}
{"bond": "C-O", "radicals_formed": "CC([O])=O + [CH2]C=NC[N+](=O)[O-]", "enthalpy_of_homolysis_kj_per_mol": 318.9}
{"bond": "C-C", "radicals_formed": "[CH2]OC(C)=O + [CH]=NC[N+](=O)[O-]", "enthalpy_of_homolysis_kj_per_mol": 376.3}
{"bond": "C-N", "radicals_formed": "CC(=O)OCC=[N] + [CH2][N+](=O)[O-]", "enthalpy_of_homolysis_kj_per_mol": 309.5}
{"bond": "C-H", "radicals_formed": "[CH2]C(=O)OCC=NC[N+](=O)[O-] + hydrogen atom, [H]", "enthalpy_of_homolysis_kj_per_mol": 413.6}
{"bond": "C-H", "radicals_formed": "CC(=O)O[CH]C=NC[N+](=O)[O-] + hydrogen atom, [H]", "enthalpy_of_homolysis_kj_per_mol": 361.7}
{"bond": "C-H", "radicals_formed": "CC(=O)OC[C]=NC[N+](=O)[O-] + hydrogen atom, [H]", "enthalpy_of_homolysis_kj_per_mol": 410.6}
{"bond": "C-H", "radicals_formed": "CC(=O)OCC=N[CH][N+](=O)[O-] + hydrogen atom, [H]", "enthalpy_of_homolysis_kj_per_mol": 365.6}
{"bond": "C-N", "radicals_formed": "[CH2]N=CCOC(C)=O + O=[N+][O-]", "enthalpy_of_homolysis_kj_per_mol": 196.9}

### CC(=O)OCC=NCc1ccccc1

{"bond": "C-C", "radicals_formed": "methyl radical, [CH3] + O=[C]OCC=NCc1ccccc1", "enthalpy_of_homolysis_kj_per_mol": 401.8}
{"bond": "C-O", "radicals_formed": "acetyl radical, C[C]=O + [O]CC=NCc1ccccc1", "enthalpy_of_homolysis_kj_per_mol": 421.7}
{"bond": "C-O", "radicals_formed": "CC([O])=O + [CH2]C=NCc1ccccc1", "enthalpy_of_homolysis_kj_per_mol": 323.0}
{"bond": "C-C", "radicals_formed": "[CH2]OC(C)=O + [CH]=NCc1ccccc1", "enthalpy_of_homolysis_kj_per_mol": 374.6}
{"bond": "C-N", "radicals_formed": "CC(=O)OCC=[N] + benzyl radical, [CH2]c1ccccc1", "enthalpy_of_homolysis_kj_per_mol": 268.5}
{"bond": "C-C", "radicals_formed": "[CH2]N=CCOC(C)=O + phenyl radical, [c]1ccccc1", "enthalpy_of_homolysis_kj_per_mol": 381.8}
{"bond": "C-H", "radicals_formed": "[CH2]C(=O)OCC=NCc1ccccc1 + hydrogen atom, [H]", "enthalpy_of_homolysis_kj_per_mol": 416.9}
{"bond": "C-H", "radicals_formed": "CC(=O)O[CH]C=NCc1ccccc1 + hydrogen atom, [H]", "enthalpy_of_homolysis_kj_per_mol": 375.4}
{"bond": "C-H", "radicals_formed": "CC(=O)OC[C]=NCc1ccccc1 + hydrogen atom, [H]", "enthalpy_of_homolysis_kj_per_mol": 405.7}
{"bond": "C-H", "radicals_formed": "CC(=O)OCC=N[CH]c1ccccc1 + hydrogen atom, [H]", "enthalpy_of_homolysis_kj_per_mol": 326.9}
{"bond": "C-H", "radicals_formed": "CC(=O)OCC=NCc1[c]cccc1 + hydrogen atom, [H]", "enthalpy_of_homolysis_kj_per_mol": 470.1}
{"bond": "C-H", "radicals_formed": "CC(=O)OCC=NCc1c[c]ccc1 + hydrogen atom, [H]", "enthalpy_of_homolysis_kj_per_mol": 470.7}
{"bond": "C-H", "radicals_formed": "CC(=O)OCC=NCc1cc[c]cc1 + hydrogen atom, [H]", "enthalpy_of_homolysis_kj_per_mol": 471.9}

### CC(=O)OCN=CCC(C)C

{"bond": "C-C", "radicals_formed": "methyl radical, [CH3] + CC(C)CC=NCO[C]=O", "enthalpy_of_homolysis_kj_per_mol": 398.2}
{"bond": "C-O", "radicals_formed": "acetyl radical, C[C]=O + CC(C)CC=NC[O]", "enthalpy_of_homolysis_kj_per_mol": 411.6}
{"bond": "C-O", "radicals_formed": "CC([O])=O + [CH2]N=CCC(C)C", "enthalpy_of_homolysis_kj_per_mol": 333.3}
{"bond": "C-N", "radicals_formed": "[CH2]OC(C)=O + CC(C)CC=[N]", "enthalpy_of_homolysis_kj_per_mol": 319.2}
{"bond": "C-C", "radicals_formed": "[CH]=NCOC(C)=O + [CH2]C(C)C", "enthalpy_of_homolysis_kj_per_mol": 387.4}
{"bond": "C-C", "radicals_formed": "[CH2]C=NCOC(C)=O + isopropyl radical, C[CH]C", "enthalpy_of_homolysis_kj_per_mol": 327.0}
{"bond": "C-C", "radicals_formed": "C[CH]CC=NCOC(C)=O + methyl radical, [CH3]", "enthalpy_of_homolysis_kj_per_mol": 371.2}
{"bond": "C-H", "radicals_formed": "[CH2]C(=O)OCN=CCC(C)C + hydrogen atom, [H]", "enthalpy_of_homolysis_kj_per_mol": 415.3}
{"bond": "C-H", "radicals_formed": "CC(=O)O[CH]N=CCC(C)C + hydrogen atom, [H]", "enthalpy_of_homolysis_kj_per_mol": 356.2}
{"bond": "C-H", "radicals_formed": "CC(=O)OCN=[C]CC(C)C + hydrogen atom, [H]", "enthalpy_of_homolysis_kj_per_mol": 409.3}
{"bond": "C-H", "radicals_formed": "CC(=O)OCN=C[CH]C(C)C + hydrogen atom, [H]", "enthalpy_of_homolysis_kj_per_mol": 371.3}
{"bond": "C-H", "radicals_formed": "C[C](C)CC=NCOC(C)=O + hydrogen atom, [H]", "enthalpy_of_homolysis_kj_per_mol": 406.0}
{"bond": "C-H", "radicals_formed": "[CH2]C(C)CC=NCOC(C)=O + hydrogen atom, [H]", "enthalpy_of_homolysis_kj_per_mol": 427.7}

### CC(=O)OCN=CCC(F)(F)F

{"bond": "C-C", "radicals_formed": "methyl radical, [CH3] + O=[C]OCN=CCC(F)(F)F", "enthalpy_of_homolysis_kj_per_mol": 395.4}
{"bond": "C-O", "radicals_formed": "acetyl radical, C[C]=O + [O]CN=CCC(F)(F)F", "enthalpy_of_homolysis_kj_per_mol": 408.9}
{"bond": "C-O", "radicals_formed": "CC([O])=O + [CH2]N=CCC(F)(F)F", "enthalpy_of_homolysis_kj_per_mol": 327.0}
{"bond": "C-N", "radicals_formed": "[CH2]OC(C)=O + [N]=CCC(F)(F)F", "enthalpy_of_homolysis_kj_per_mol": 324.0}
{"bond": "C-C", "radicals_formed": "[CH]=NCOC(C)=O + [CH2]C(F)(F)F", "enthalpy_of_homolysis_kj_per_mol": 390.4}
{"bond": "C-C", "radicals_formed": "[CH2]C=NCOC(C)=O + F[C](F)F", "enthalpy_of_homolysis_kj_per_mol": 373.0}
{"bond": "C-F", "radicals_formed": "CC(=O)OCN=CC[C](F)F + fluorine atom, [F]", "enthalpy_of_homolysis_kj_per_mol": 533.9}
{"bond": "C-H", "radicals_formed": "[CH2]C(=O)OCN=CCC(F)(F)F + hydrogen atom, [H]", "enthalpy_of_homolysis_kj_per_mol": 412.4}
{"bond": "C-H", "radicals_formed": "CC(=O)O[CH]N=CCC(F)(F)F + hydrogen atom, [H]", "enthalpy_of_homolysis_kj_per_mol": 350.7}
{"bond": "C-H", "radicals_formed": "CC(=O)OCN=[C]CC(F)(F)F + hydrogen atom, [H]", "enthalpy_of_homolysis_kj_per_mol": 415.9}
{"bond": "C-H", "radicals_formed": "CC(=O)OCN=C[CH]C(F)(F)F + hydrogen atom, [H]", "enthalpy_of_homolysis_kj_per_mol": 386.5}

### CC(=O)OCN=CCC(N)=O

{"bond": "C-C", "radicals_formed": "methyl radical, [CH3] + NC(=O)CC=NCO[C]=O", "enthalpy_of_homolysis_kj_per_mol": 399.6}
{"bond": "C-O", "radicals_formed": "acetyl radical, C[C]=O + NC(=O)CC=NC[O]", "enthalpy_of_homolysis_kj_per_mol": 414.3}
{"bond": "C-O", "radicals_formed": "CC([O])=O + [CH2]N=CCC(N)=O", "enthalpy_of_homolysis_kj_per_mol": 332.8}
{"bond": "C-N", "radicals_formed": "[CH2]OC(C)=O + [N]=CCC(N)=O", "enthalpy_of_homolysis_kj_per_mol": 331.0}
{"bond": "C-C", "radicals_formed": "[CH]=NCOC(C)=O + [CH2]C(N)=O", "enthalpy_of_homolysis_kj_per_mol": 379.2}
{"bond": "C-C", "radicals_formed": "[CH2]C=NCOC(C)=O + N[C]=O", "enthalpy_of_homolysis_kj_per_mol": 330.1}
{"bond": "C-N", "radicals_formed": "CC(=O)OCN=CC[C]=O + amino radical, [NH2]", "enthalpy_of_homolysis_kj_per_mol": 425.9}
{"bond": "C-H", "radicals_formed": "[CH2]C(=O)OCN=CCC(N)=O + hydrogen atom, [H]", "enthalpy_of_homolysis_kj_per_mol": 413.0}
{"bond": "C-H", "radicals_formed": "CC(=O)O[CH]N=CCC(N)=O + hydrogen atom, [H]", "enthalpy_of_homolysis_kj_per_mol": 364.4}
{"bond": "C-H", "radicals_formed": "CC(=O)OCN=[C]CC(N)=O + hydrogen atom, [H]", "enthalpy_of_homolysis_kj_per_mol": 407.6}
{"bond": "C-H", "radicals_formed": "CC(=O)OCN=C[CH]C(N)=O + hydrogen atom, [H]", "enthalpy_of_homolysis_kj_per_mol": 367.2}
{"bond": "N-H", "radicals_formed": "CC(=O)OCN=CCC([NH])=O + hydrogen atom, [H]", "enthalpy_of_homolysis_kj_per_mol": 482.0}